Electron affinities of radicals (calculated, gas phase, 298.15 K, ±0.5 kcal/mol)

radical: anion | electron affinity (kcal/mol)
CCCC(=O)N[CH]C(N)=O: CCCC(=O)N[CH-]C(N)=O | 36.1
CC[CH]C(=O)NCC(N)=O: CC[CH-]C(=O)NCC(N)=O | 44.3
CCCC(=O)[N]CC(N)=O: CCCC(=O)[N-]CC(N)=O | 76.0
CCCC(=O)NCC([NH])=O: CCCC(=O)NCC([NH-])=O | 78.5